# Bond dissociation enthalpies (computed, gas phase, 298.15 K, machine-learned potential, ±2 kJ/mol)

## C=CC(C)OCC=Cc1ccc(C#N)cc1

{"bond": "C-C", "radicals_formed": "[CH]=C + C[CH]OCC=Cc1ccc(C#N)cc1", "bond_dissociation_enthalpy_kj_per_mol": 406.9}
{"bond": "C-C", "radicals_formed": "C=C[CH]OCC=Cc1ccc(C#N)cc1 + [CH3]", "bond_dissociation_enthalpy_kj_per_mol": 307.7}
{"bond": "C-O", "radicals_formed": "C=C[CH]C + N#Cc1ccc(C=CC[O])cc1", "bond_dissociation_enthalpy_kj_per_mol": 304.3}
{"bond": "C-O", "radicals_formed": "C=CC(C)[O] + [CH2]C=Cc1ccc(C#N)cc1", "bond_dissociation_enthalpy_kj_per_mol": 282.4}
{"bond": "C-C", "radicals_formed": "[CH2]OC(C)C=C + [CH]=Cc1ccc(C#N)cc1", "bond_dissociation_enthalpy_kj_per_mol": 410.3}
{"bond": "C-C", "radicals_formed": "[CH]=CCOC(C)C=C + N#Cc1cc[c]cc1", "bond_dissociation_enthalpy_kj_per_mol": 493.2}
{"bond": "C-C", "radicals_formed": "C=CC(C)OCC=Cc1cc[c]cc1 + [C]#N", "bond_dissociation_enthalpy_kj_per_mol": 565.0}
{"bond": "C-H", "radicals_formed": "[CH]=CC(C)OCC=Cc1ccc(C#N)cc1 + [H]", "bond_dissociation_enthalpy_kj_per_mol": 466.1}
{"bond": "C-H", "radicals_formed": "C=[C]C(C)OCC=Cc1ccc(C#N)cc1 + [H]", "bond_dissociation_enthalpy_kj_per_mol": 457.9}
{"bond": "C-H", "radicals_formed": "C=C[C](C)OCC=Cc1ccc(C#N)cc1 + [H]", "bond_dissociation_enthalpy_kj_per_mol": 349.1}
{"bond": "C-H", "radicals_formed": "[CH2]C(C=C)OCC=Cc1ccc(C#N)cc1 + [H]", "bond_dissociation_enthalpy_kj_per_mol": 430.7}
{"bond": "C-H", "radicals_formed": "C=CC(C)O[CH]C=Cc1ccc(C#N)cc1 + [H]", "bond_dissociation_enthalpy_kj_per_mol": 313.9}
{"bond": "C-H", "radicals_formed": "C=CC(C)OC[C]=Cc1ccc(C#N)cc1 + [H]", "bond_dissociation_enthalpy_kj_per_mol": 463.1}
{"bond": "C-H", "radicals_formed": "C=CC(C)OCC=[C]c1ccc(C#N)cc1 + [H]", "bond_dissociation_enthalpy_kj_per_mol": 429.5}
{"bond": "C-H", "radicals_formed": "C=CC(C)OCC=Cc1[c]cc(C#N)cc1 + [H]", "bond_dissociation_enthalpy_kj_per_mol": 472.1}
{"bond": "C-H", "radicals_formed": "C=CC(C)OCC=Cc1c[c]c(C#N)cc1 + [H]", "bond_dissociation_enthalpy_kj_per_mol": 478.4}

## Fc1nonc1C(F)F

{"bond": "C-F", "radicals_formed": "[F] + FC(F)c1[c]non1", "bond_dissociation_enthalpy_kj_per_mol": 530.1}
{"bond": "C-C", "radicals_formed": "Fc1[c]non1 + F[CH]F", "bond_dissociation_enthalpy_kj_per_mol": 460.5}
{"bond": "C-F", "radicals_formed": "F[CH]c1nonc1F + [F]", "bond_dissociation_enthalpy_kj_per_mol": 455.3}
{"bond": "C-H", "radicals_formed": "F[C](F)c1nonc1F + [H]", "bond_dissociation_enthalpy_kj_per_mol": 432.3}